Calculated reaction energies (gas phase, 298.15 K, ±0.9 kcal/mol):

reaction: reaction enthalpy (kcal/mol)
COC(=O)C(=O)CCC(=O)P(C)C + CN (methylamine) → CN=C(CCC(=O)P(C)C)C(=O)OC + O (water): -3.2
COc1cc2cccc(C(N)=O)c2[nH]1 + O[N+](=O)[O-] (nitric acid) → COc1cc2ccc([N+](=O)[O-])c(C(N)=O)c2[nH]1 + O (water): -25.6